## Reaction enthalpies from bond strengths (calculated, isolated molecules, 298.15 K, bond dissociation enthalpies in kcal/mol, ±0.5 kcal/mol)

CSC(C)N=[N+]=[N-] + Cl (hydrogen chloride) -> CSC(CCl)N=[N+]=[N-] + [H][H] (hydrogen)
Broken: C-H in CSC(C)N=[N+]=[N-] 102.0, Cl-H in Cl (hydrogen chloride) 103.0
Formed: C-Cl in CSC(CCl)N=[N+]=[N-] 82.4, H-H in [H][H] (hydrogen) 104.1
ΔH = 205.0 - 186.5 = 18.5 kcal/mol

CSCCN=[N+]=[N-] + S (hydrogen sulfide) -> CSCS + CN=[N+]=[N-] (methyl azide)
Broken: C-C in CSCCN=[N+]=[N-] 73.5, S-H in S (hydrogen sulfide) 90.9
Formed: C-S in CSCS 67.0, C-H in CN=[N+]=[N-] (methyl azide) 91.9
ΔH = 164.4 - 158.9 = 5.5 kcal/mol

N#CCCCN=[N+]=[N-] + BrBr (bromine) -> Br (hydrogen bromide) + N#CCCC(Br)N=[N+]=[N-]
Broken: H-C in N#CCCCN=[N+]=[N-] 91.5, Br-Br in BrBr (bromine) 46.0
Formed: H-Br in Br (hydrogen bromide) 87.2, C-Br in N#CCCC(Br)N=[N+]=[N-] 61.5
ΔH = 137.5 - 148.7 = -11.2 kcal/mol